# Geometry (calculated, isolated molecules, Å, at the energy minimum)

## Clc1nnno1, CClN3O

6
Clc1nnno1 CClN3O
N 1.121 0.545 -0.850
Cl -0.994 -0.919 1.867
O -0.950 0.031 -0.535
C -0.229 -0.253 0.534
N 0.021 0.569 -1.439
N 1.030 0.027 0.423

Rotational constants (GHz): 10.730, 2.252, 1.861

## COC(=O)/C(O)=C\C(=O)CC(=O)O, C7H8O6

21
COC(=O)/C(O)=C\C(=O)CC(=O)O C7H8O6
O -2.645 -0.252 -0.559
H 2.967 -0.137 -0.381
C -0.906 -1.435 0.531
O 0.616 -2.745 -0.757
C -1.437 1.077 0.933
C -0.460 -2.216 -0.696
C 1.025 1.397 0.363
H -2.313 1.551 1.357
C -0.271 1.734 1.034
H -0.039 -1.239 1.148
H 1.992 -0.860 -1.689
H 2.504 0.859 -1.779
O 0.958 0.385 -0.482
H -1.590 -2.078 1.093
H -2.102 -1.719 -1.482
C -1.701 -0.185 0.212
O -1.346 -2.301 -1.689
H 0.726 3.182 1.652
C 2.203 0.042 -1.130
O -0.191 2.878 1.731
O 2.011 2.060 0.588

Rotational constants (GHz): 1.189, 0.631, 0.453

## CC[C@](O)(C#N)Oc1ccccc1, C10H11NO2

24
CC[C@](O)(C#N)Oc1ccccc1 C10H11NO2
O 0.550 0.095 -0.635
O 0.492 -2.088 0.201
H 2.128 -0.088 1.435
C 1.268 0.543 1.607
H 1.798 1.075 3.613
C -0.764 1.544 0.753
H -0.171 2.537 3.941
H 0.012 -2.739 -2.207
H 0.397 0.140 -3.197
C -0.035 -0.855 -3.274
C 0.340 0.717 0.586
N -2.636 -1.076 -0.591
H -1.465 1.669 -0.060
H 0.175 -1.817 1.069
H -1.120 -0.759 -3.295
C 1.078 1.202 2.817
C -0.028 2.026 3.000
H -1.800 2.842 2.104
C 0.418 -1.732 -2.120
C 0.006 -1.204 -0.759
H 0.280 -1.294 -4.218
C -1.482 -1.124 -0.654
H 1.504 -1.811 -2.084
C -0.944 2.197 1.968

Rotational constants (GHz): 1.586, 0.539, 0.492

## C#CC[C@H](CCN)Cc1ccccc1, C13H17N

31
C#CC[C@H](CCN)Cc1ccccc1 C13H17N
C -0.053 -0.123 0.789
C 0.263 1.302 -1.283
C -2.009 -2.569 -0.883
C -0.444 -1.352 2.994
C -0.991 -2.063 -0.479
H 2.693 2.107 -4.204
C 2.264 2.384 -2.117
C 0.893 1.095 -3.613
H 1.590 2.489 -0.084
H 0.918 0.235 1.147
H 0.753 -2.129 0.668
H 3.134 3.000 -1.938
H 0.693 0.702 -4.600
H -2.896 -3.029 -1.240
H -0.845 0.186 -2.737
H -1.096 0.624 2.501
H 0.607 -1.127 3.220
H -1.956 -0.650 1.655
N -1.302 -1.369 4.177
H -1.602 0.597 -0.515
H -0.841 1.844 0.462
C 0.024 0.808 -2.564
C -0.642 0.951 -0.134
C 1.394 2.094 -1.074
C 2.016 1.883 -3.392
H -0.473 -2.350 2.557
H -0.995 -2.078 4.828
C 0.225 -1.426 0.023
C -0.966 -0.337 1.992
H -1.243 -0.483 4.662
H 0.886 -1.215 -0.819

Rotational constants (GHz): 1.306, 0.352, 0.300